# Conformers, computed (isolated molecules, atoms numbered as in the SMILES, hydrogens last, machine-learned potential, ±0.4 kJ/mol)

## COC(=O)[C@@H](N)C(=O)N(C(=O)CN)c1cnns1

conformer: shape, relative energy (kJ/mol)
1: C1-O2-C3-O4 -4°; O2-C3-C5-N6 -157°; C3-C5-N6-H23 -140°; C3-C5-C7-O8 107°; C5-C7-N9-C10 11°; hydrogen bond N6-H···O4 2.20 Å, 0.00
2: C1-O2-C3-O4 -6°; O2-C3-C5-N6 166°; C3-C5-N6-H23 -107°; C3-C5-C7-O8 -6°; C5-C7-N9-C10 -16°; hydrogen bond N6-H···O4 2.24 Å, 7.93
3: C1-O2-C3-O4 0°; O2-C3-C5-N6 78°; C3-C5-N6-H23 -167°; C3-C5-C7-O8 -125°; C5-C7-N9-C10 7°, 8.91
4: C1-O2-C3-O4 -4°; O2-C3-C5-N6 -158°; C3-C5-N6-H23 -128°; C3-C5-C7-O8 103°; C5-C7-N9-C10 16°; hydrogen bond N6-H···O4 2.21 Å, 11.56
5: C1-O2-C3-O4 -1°; O2-C3-C5-N6 -10°; C3-C5-N6-H23 70°; C3-C5-C7-O8 -105°; C5-C7-N9-C10 15°; hydrogen bond N13-H···O4 2.26 Å, 14.84

## O[C@@H]1C[C@@H]1S

1: H6-O1-C2-C3 62°; C3-C4-S5-H11 46°, 0.00
2: H6-O1-C2-C3 140°; C3-C4-S5-H11 -38°, 3.73
3: H6-O1-C2-C3 -63°; C3-C4-S5-H11 -87°, 5.46

## O[C@@H]1C[C@H]1S

1: H6-O1-C2-C3 150°; C3-C4-S5-H11 146°, 0.00
2: H6-O1-C2-C3 -73°; C3-C4-S5-H11 146°, 0.77
3: H6-O1-C2-C3 -74°; C3-C4-S5-H11 -70°, 1.56
4: H6-O1-C2-C3 150°; C3-C4-S5-H11 30°, 8.55
5: H6-O1-C2-C3 -74°; C3-C4-S5-H11 32°, 10.35